## Calculated proton affinities (isolated molecules, 298.15 K, machine-learned potential, ±0.6 kcal/mol)

### CC(=O)c1cc(C2CC2)cc(-c2ccccc2)n1

ion formed,atom,proton affinity (kcal/mol)
CC(=O)c1cc(C2CC2)cc(-c2ccccc2)[nH+]1,N,233.8
CC(=[OH+])c1cc(C2CC2)cc(-c2ccccc2)n1,O,213.6

### CC(=O)c1cc(C=O)cc(N)n1

ion formed,atom,proton affinity (kcal/mol)
CC(=O)c1cc(C=O)cc(N)[nH+]1,N,223.0
CC(=[OH+])c1cc(C=O)cc(N)n1,O,211.2
CC(=O)c1cc(C=O)cc([NH3+])n1,N,200.2
CC(=O)c1cc(C=[OH+])cc(N)n1,O,192.3

### CC(=O)c1cc(CO)nc(-c2ccccc2)c1

ion formed,atom,proton affinity (kcal/mol)
CC(=O)c1cc(CO)[nH+]c(-c2ccccc2)c1,N,230.4
CC(=[OH+])c1cc(CO)nc(-c2ccccc2)c1,O,200.4